**Enthalpies of isomers, calculated (gas phase, 298.15 K)**

C6H11BrO2 (±0.4 kcal/mol)

| isomer | relative enthalpy (kcal/mol) |
| --- | --- |
| O=CCC[C@@H](Br)CCO | 24.5 |
| CCC[C@@H](Br)CC(=O)O | 0.0 |
| C=C(C)C[C@@](O)(Br)OC | 33.9 |
| C=CCC[C@@](O)(Br)OC | 36.6 |
| OCC[C@@H](Br)C[C@H]1CO1 | 48.7 |

C12H16O (±0.6 kcal/mol)

| isomer | relative enthalpy (kcal/mol) |
| --- | --- |
| CC(C)(C)Cc1cccc(C=O)c1 | 0.0 |
| OCc1cccc(CC2CCC2)c1 | 24.3 |
| C=CCCc1cccc(CCO)c1 | 18.9 |

C6H11BO2 (±0.19 kcal/mol)

| isomer | relative enthalpy (kcal/mol) |
| --- | --- |
| C=C[C@@H]1CC[C@H]1B(O)O | 0.0 |
| C=C[C@@H]1CC[C@@H]1B(O)O | 1.0 |

C14H27N3O2S (±0.3 kcal/mol)

| isomer | relative enthalpy (kcal/mol) |
| --- | --- |
| CC[C@@H]1C[C@@H]2[C@H](N)C[C@@](/C=N/O)(OCCNC)C[C@H]2S1 | 0.8 |
| CC[C@@H]1C[C@@H]2[C@H](N)C[C@](/C=N/O)(OCCNC)C[C@H]2S1 | 0.0 |
| CC[C@@H]1C[C@@H]2[C@H](N)C[C@@](/C=N\O)(OCCNC)C[C@H]2S1 | 5.3 |
| CC[C@@H]1C[C@@H]2[C@H](C[C@@](/C=N\O)(OCCNC)C[C@@H]2N)S1 | 5.8 |

C18H35N2P (±0.3 kcal/mol)

| isomer | relative enthalpy (kcal/mol) |
| --- | --- |
| C[C@@H]1C[C@@H](CCC[C@@H]2CCC[C@H]3CNCC[C@@]23P(C)C)N1 | 0.0 |
| C[C@@H]1C[C@H](CCC[C@@H]2CCC[C@H]3CNCC[C@@]23P(C)C)N1 | 5.2 |
| C[C@@H]1C[C@@H](CCC[C@H]2CCC[C@@H]3CNCC[C@@]23P(C)C)N1 | 5.0 |
| C[C@@H]1C[C@@H](CCC[C@@H]2CCC[C@H]3CNCC[C@]23P(C)C)N1 | 3.2 |

C7H7NO2 (±0.5 kcal/mol)

| isomer | relative enthalpy (kcal/mol) |
| --- | --- |
| COc1ccc(CC#N)o1 | 36.1 |
| C=Cc1ccc(C(N)=O)o1 | 13.1 |
| C=Cc1ccc(C(=O)O)[nH]1 | 0.0 |

C8H10O2 (±0.5 kcal/mol)

| isomer | relative enthalpy (kcal/mol) |
| --- | --- |
| C#CC/C=C/[C@@H](O)[C@@H]1CO1 | 38.3 |
| C#CC[C@@H](C=C)OC(C)=O | 0.0 |

C12H17N3O2 (±0.3 kcal/mol)

| isomer | relative enthalpy (kcal/mol) |
| --- | --- |
| CC(=O)N[C@@H]1CC[C@@]2(/C=N/O)[C@H](C#N)CC[C@H]12 | 10.3 |
| CC(=O)N[C@@H]1CC[C@@]2(/C=N/O)[C@@H](C#N)CC[C@@H]12 | 0.0 |
| CC(=O)N[C@@H]1CC[C@@]2(/C=N/O)[C@@H]1CC[C@@H]2C#N | 2.2 |
| CC(=O)N[C@@H]1CC[C@@]2(/C=N\O)[C@@H]1CC[C@@H]2C#N | 2.6 |